# Computed conformers of O=C(Nc1noc(C(F)(F)/C=N\O)n1)c1c[nH]cn1 (gas phase, atoms numbered as in the SMILES, hydrogens last, ±0.4 kJ/mol)

{"conformer": "1", "shape": "O1-C2-N3-C4 1°; C2-N3-C4-N5 -2°; O6-C7-C8-F9 -107°; C7-C8-C11-N12 -55°; C11-N12-O13-H22 177°", "relative_energy_kj_per_mol": 0.00}
{"conformer": "2", "shape": "O1-C2-N3-C4 -1°; C2-N3-C4-N5 1°; O6-C7-C8-F9 165°; C7-C8-C11-N12 53°; C11-N12-O13-H22 -176°", "relative_energy_kj_per_mol": 1.02}
{"conformer": "3", "shape": "O1-C2-N3-C4 -2°; C2-N3-C4-N5 -170°; O6-C7-C8-F9 103°; C7-C8-C11-N12 56°; C11-N12-O13-H22 -177°", "relative_energy_kj_per_mol": 5.28}